## Bonds broken and formed (calculated, gas phase, 298.15 K, bond dissociation enthalpies in kcal/mol, ±0.5 kcal/mol)

CSCCCO[N+](=O)[O-] + water (O) → O=[N+]([O-])OCO + CCSC: ΔH 7.4 kcal/mol
  broken: C-C in CSCCCO[N+](=O)[O-] 89.6, O-H in water (O) 118.6
  formed: C-O in O=[N+]([O-])OCO 100.4, C-H in CCSC 100.4

CCc1cc(S)n[nH]1 + chloromethane (CCl) → CCCc1cc(S)n[nH]1 + hydrogen chloride (Cl): ΔH -7.8 kcal/mol
  broken: C-H in CCc1cc(S)n[nH]1 101.3, C-Cl in chloromethane (CCl) 83.6
  formed: C-C in CCCc1cc(S)n[nH]1 89.7, H-Cl in hydrogen chloride (Cl) 103.0

C=COC(C=C)C(N)=O + hydrogen peroxide (OO) → C=CC(OC(=C)O)C(N)=O + water (O): ΔH -70.6 kcal/mol
  broken: C-H in C=COC(C=C)C(N)=O 110.1, O-O in hydrogen peroxide (OO) 50.1
  formed: C-O in C=CC(OC(=C)O)C(N)=O 112.2, H-O in water (O) 118.6

C#CCCCCCl + hydrogen sulfide (S) → C#CCCS + chloroethane (CCCl): ΔH 4.2 kcal/mol
  broken: C-C in C#CCCCCCl 90.5, S-H in hydrogen sulfide (S) 90.9
  formed: C-S in C#CCCS 75.7, C-H in chloroethane (CCCl) 101.5